Vibrations, computed (isolated molecules, harmonic):

C=CC[C@H]1C[C@H]1OC(C)=O, C8H12O2:

Harmonic vibrations (cm^-1): 40, 66, 71, 108, 123, 162, 225, 257, 328, 380, 431, 508, 549, 597, 626, 655, 800, 831, 841, 916, 930, 946, 959, 997, 1025, 1043, 1050, 1071, 1081, 1100, 1138, 1157, 1176, 1231, 1269, 1280, 1329, 1346, 1396, 1414, 1437, 1459, 1478, 1480, 1488, 1503, 1693, 1804, 3026, 3059, 3066, 3141, 3143, 3146, 3158, 3161, 3182, 3212, 3241, 3245
Zero-point energy: 487.9 kJ/mol
Entropy at 298.15 K (vibrations below 60 cm^-1 counted as 60): 432.2 J/(mol K)
Rotational constants (GHz): 1.682, 1.139, 0.858

C[Si](C)(C)[C@H](O)CC(=O)CC1CCC1, C11H22O2Si:

Harmonic vibrations (cm^-1): 21, 24, 46, 64, 79, 87, 110, 140, 152, 157, 164, 168, 174, 196, 211, 234, 253, 312, 337, 342, 407, 438, 491, 568, 592, 631, 669, 678, 701, 705, 734, 760, 764, 782, 799, 808, 862, 865, 879, 893, 905, 916, 938, 965, 985, 1011, 1055, 1078, 1094, 1126, 1150, 1178, 1203, 1213, 1243, 1258, 1260, 1272, 1279, 1286, 1286, 1293, 1295, 1315, 1346, 1383, 1403, 1417, 1437, 1455, 1457, 1461, 1463, 1469, 1472, 1479, 1484, 1491, 1518, 1754, 2970, 3011, 3018, 3026, 3029, 3029, 3045, 3049, 3050, 3062, 3070, 3082, 3107, 3108, 3109, 3110, 3112, 3121, 3122, 3124, 3135, 3768
Zero-point energy: 817.3 kJ/mol
Entropy at 298.15 K (vibrations below 60 cm^-1 counted as 60): 582.2 J/(mol K)
Rotational constants (GHz): 1.528, 0.215, 0.208

CO/C(C[Si](C)(C)C)=N/C[N+](=O)[O-], C7H16N2O3Si:

Harmonic vibrations (cm^-1): 19, 32, 56, 64, 80, 100, 151, 156, 163, 171, 181, 206, 209, 215, 221, 248, 284, 339, 358, 442, 503, 555, 581, 641, 675, 679, 683, 701, 714, 725, 755, 797, 816, 852, 871, 879, 881, 902, 1038, 1081, 1130, 1169, 1182, 1185, 1244, 1270, 1290, 1293, 1300, 1343, 1356, 1404, 1455, 1456, 1458, 1461, 1470, 1473, 1477, 1484, 1492, 1508, 1513, 1620, 1693, 3024, 3028, 3030, 3057, 3062, 3068, 3106, 3108, 3112, 3113, 3114, 3119, 3124, 3145, 3160, 3174
Zero-point energy: 617.8 kJ/mol
Entropy at 298.15 K (vibrations below 60 cm^-1 counted as 60): 552.5 J/(mol K)
Rotational constants (GHz): 0.882, 0.459, 0.359